## Conformers of N#Cc1ccc(CC[C@@H](Br)C(N)=O)cc1 (computed, gas phase, atoms numbered as in the SMILES, hydrogens last, machine-learned potential, ±0.004 eV)

conformer  shape                                                                                            ΔE (eV)
1          C5-C6-C7-C8 99°; C6-C7-C8-C9 -66°; C7-C8-C9-Br10 171°; C8-C9-C11-N12 -88°; C9-C11-N12-H23 -178°  0.000
2          C5-C6-C7-C8 72°; C6-C7-C8-C9 58°; C7-C8-C9-Br10 63°; C8-C9-C11-N12 -115°; C9-C11-N12-H23 -6°     0.011
3          C5-C6-C7-C8 119°; C6-C7-C8-C9 -53°; C7-C8-C9-Br10 -52°; C8-C9-C11-N12 -128°; C9-C11-N12-H23 7°   0.018
4          C5-C6-C7-C8 105°; C6-C7-C8-C9 -55°; C7-C8-C9-Br10 173°; C8-C9-C11-N12 169°; C9-C11-N12-H23 21°   0.042
5          C5-C6-C7-C8 93°; C6-C7-C8-C9 176°; C7-C8-C9-Br10 169°; C8-C9-C11-N12 170°; C9-C11-N12-H23 170°   0.063